Isomers (calculated, gas phase, 298.15 K)

C17H27N5O2 (±0.3 kcal/mol):

isomer: relative enthalpy (kcal/mol)
- C#CN(N)[C@@]1(OC)CC[C@@H]2CC[C@H](C#N)[C@@H](/C(C)=N\O)[C@]2(C)CN1: 2.2
- C#CN(N)[C@@]1(OC)CC[C@@H]2CC[C@H](C#N)[C@@H](/C(C)=N/O)[C@]2(C)CN1: 0.8
- C#CN(N)[C@@]1(OC)CC[C@H]2CC[C@@H](C#N)[C@@H](/C(C)=N\O)[C@]2(C)CN1: 0.0

C3H5F3OSSi (±0.4 kcal/mol):

- FC(F)(F)OCC([SiH3])=S: 11.0
- FC(F)(F)OC(=S)C[SiH3]: 0.0

C6H11O2P (±0.19 kcal/mol):

- CP(C)C(=O)/C=C\CO: 0.2
- CP(C)C(=O)/C=C/CO: 0.0